## Geometry, computed (isolated molecules, Å, at the energy minimum)

### CC(C)CC(O)(O)S, C5H12O2S

20
CC(C)CC(O)(O)S
H -0.3504 -1.9629 -0.4929
H -1.4611 -2.1081 0.8744
H 1.2608 0.4916 0.8004
H -1.6059 0.1655 -0.1520
C -0.5729 -1.5952 0.5052
H -1.4052 1.4238 1.9736
H 0.2031 1.7845 0.2280
H 2.5865 1.5365 -0.8853
H -2.1131 -0.1687 2.2514
H -0.4233 0.1253 2.6554
H 1.9062 -0.7868 -2.2824
H -0.9455 -0.2791 -2.3430
O 1.5730 -0.7025 -1.3832
C 0.4334 0.7246 0.1194
C -1.2104 0.3522 1.9338
H 0.2658 -1.8689 1.1476
C 0.9836 0.5579 -1.2900
S -0.2526 0.8315 -2.6143
C -0.7929 -0.0873 0.5336
O 1.9209 1.5662 -1.5797

Rotational constants (GHz): 2.457, 1.048, 1.021

### O/N=C(/CB(O)O)Cc1ccccc1, C9H12BNO3

26
O/N=C(/CB(O)O)Cc1ccccc1
H 3.2651 1.7843 -0.7760
H 0.2680 2.3070 0.3157
C 0.7920 -1.6698 -0.8064
H -3.6234 -0.1069 2.1732
H 0.9236 -1.0684 1.8100
B 1.0264 -1.9246 -2.3542
C -1.8439 2.3741 0.7088
O 0.3947 -3.0118 -2.8842
C -0.4111 0.5071 1.2611
C -2.9423 1.6967 1.2311
H 1.1549 -2.5471 -0.2594
C 1.3782 -0.4492 -0.1607
H 2.1805 -0.4330 -2.6218
H -1.9676 3.3633 0.2910
C -0.5872 1.7835 0.7227
H -3.9197 2.1573 1.2200
H -0.2863 -1.6651 -0.6162
O 1.7994 -1.1497 -3.1521
C 0.9577 -0.1333 1.2504
H 0.5909 -3.1036 -3.8192
H 1.6874 0.5235 1.7171
O 2.6575 1.3923 -0.1452
H -1.3884 -1.1558 2.1971
N 2.1842 0.2686 -0.8478
C -2.7754 0.4259 1.7664
C -1.5150 -0.1653 1.7788

Rotational constants (GHz): 1.019, 0.402, 0.340

### O/N=C(\CB(O)O)Cc1ccccc1, C9H12BNO3

26
O/N=C(\CB(O)O)Cc1ccccc1
H 0.8494 2.0265 0.4729
N -0.7903 0.2004 2.6898
H 0.5934 -2.1002 -3.6240
C -0.1043 -1.6581 -0.3371
B -1.2205 1.6478 -0.1992
H -1.1183 -2.6729 -1.9282
C 1.8186 -1.0167 -2.2350
C 0.0152 0.5607 1.7634
C 1.1264 -0.4034 1.4607
C 1.9643 -0.5866 -0.9197
O -1.8458 1.1492 2.8398
H -2.3216 0.7948 3.5941
H 2.5672 -0.7593 -2.9708
C -0.1112 1.7969 0.9302
C -0.2521 -2.0898 -1.6488
O -0.8749 1.9043 -1.4886
H 2.0838 0.1047 1.5888
H -2.6142 1.1809 1.0458
H -1.6238 1.7905 -2.0785
H -0.4022 2.6274 1.5776
H 2.8267 0.0040 -0.6379
C 0.7097 -1.7681 -2.6022
H -0.8591 -1.8974 0.4017
H 1.0763 -1.2278 2.1707
C 1.0077 -0.9036 0.0402
O -2.5003 1.2958 0.0945

Rotational constants (GHz): 1.092, 0.518, 0.445

### N[C@@H]1CNc2nnoc21, C4H6N4O

15
N[C@@H]1CNc2nnoc21
C 1.1009 0.6855 0.3157
N -2.0030 -0.1138 -0.2347
O 0.5776 1.4567 -1.6579
H -2.4210 0.3175 -1.0489
H -1.9555 0.5985 0.4848
N 1.8428 1.8125 0.1346
C 0.0037 -1.2387 0.7041
H 0.6635 -2.0424 0.3727
N 1.5954 2.2949 -1.0055
N 0.7977 -0.1683 1.3800
C -0.6627 -0.5940 -0.5477
C 0.3552 0.4839 -0.7856
H 1.6020 -0.5344 1.8680
H -0.7532 -1.6376 1.3732
H -0.7434 -1.3203 -1.3527

Rotational constants (GHz): 3.150, 1.651, 1.212

### CC/C=N/CC, C5H11N

17
CC/C=N/CC
H -0.8625 1.4742 -1.8986
C 1.4713 -0.1362 1.3958
H 1.3834 -2.0059 0.3221
H -1.5301 1.7701 -0.2885
C 2.1101 -1.2336 0.5640
H 2.9372 -1.6892 1.1055
H 2.4839 -0.8367 -0.3769
H -2.6960 -0.4448 -0.3892
H -0.1723 1.3465 1.2949
H -3.1680 0.5745 -1.7535
H 2.2084 0.6278 1.6597
H -2.0042 -0.7381 -1.9845
N -0.0648 0.2487 -0.4448
C -2.3374 0.0374 -1.2976
H 1.1124 -0.5326 2.3499
C 0.3241 0.5512 0.7227
C -1.1952 0.9870 -0.9811

Rotational constants (GHz): 8.987, 1.623, 1.500

### C=C[C@@H](Cl)C[C@H](Br)C=C, C7H10BrCl

19
C=C[C@@H](Cl)C[C@H](Br)C=C
H -0.9191 -1.2379 -0.2106
C -0.2382 -0.9415 -1.0040
H -2.4661 0.5534 -0.5292
H -0.7623 1.5989 1.8334
H -1.0296 0.3758 3.1949
C 1.2711 0.2694 0.5980
H 1.8495 -0.5336 -1.3098
H 0.7856 -1.0098 2.3135
H -0.1334 0.6344 -2.5252
C -0.4828 0.6691 2.3109
H 1.5298 -1.7512 -0.0811
Br -0.2734 -2.4441 -2.2711
C 0.5039 -0.0826 1.8270
H -2.1798 1.8013 -1.8640
C -1.8533 0.9116 -1.3459
C 1.1865 -0.7995 -0.4864
C -0.7399 0.2728 -1.7021
Cl 3.0059 0.4797 1.0368
H 0.9456 1.2337 0.2150

Rotational constants (GHz): 1.336, 0.472, 0.401